## Effects of one substituent (computed, gas phase, 298.15 K, machine-learned potential, ±0.5 kcal/mol)

### Bond dissociation enthalpy

substituent,molecule,product,bond dissociation enthalpy (kcal/mol)
dimethylamino,COc1ccc2ccc(N(C)C)cc2n1,COc1ccc2[c]cc(N(C)C)cc2n1 + [H],112.5
isopropyl,COc1ccc2ccc(C(C)C)cc2n1,COc1ccc2[c]cc(C(C)C)cc2n1 + [H],112.5
phenyl,COc1ccc2ccc(-c3ccccc3)cc2n1,COc1ccc2[c]cc(-c3ccccc3)cc2n1 + [H],112.7
acetamido,COc1ccc2ccc(NC(C)=O)cc2n1,COc1ccc2[c]cc(NC(C)=O)cc2n1 + [H],112.8
methoxy,COc1ccc2ccc(OC)nc2c1,COc1c[c]c2ccc(OC)nc2c1 + [H],112.9
hydroxy,COc1ccc2ccc(O)cc2n1,COc1ccc2[c]cc(O)cc2n1 + [H],113.0
chloro,COc1ccc2ccc(Cl)cc2n1,COc1ccc2[c]cc(Cl)cc2n1 + [H],113.0
trifluoromethyl,COc1ccc2ccc(C(F)(F)F)cc2n1,COc1ccc2[c]cc(C(F)(F)F)cc2n1 + [H],113.3

### Proton affinity

substituent,molecule,product,proton affinity (kcal/mol)
cyano,N#Cc1cc(O)n[nH]1,N#Cc1cc(O)[nH+][nH]1,199.5
trifluoromethyl,Oc1cc(C(F)(F)F)[nH]n1,Oc1cc(C(F)(F)F)[nH][nH+]1,204.0
formyl,O=Cc1cc(O)n[nH]1,O=Cc1cc(O)[nH+][nH]1,206.3
methoxycarbonyl,COC(=O)c1cc(O)n[nH]1,COC(=O)c1cc(O)[nH+][nH]1,211.3
ethynyl,C#Cc1cc(O)n[nH]1,C#Cc1cc(O)[nH+][nH]1,212.1
methoxy,COc1cc(O)n[nH]1,COc1cc(O)[nH+][nH]1,219.7
isopropyl,CC(C)c1cc(O)n[nH]1,CC(C)c1cc(O)[nH+][nH]1,220.5
aminomethyl,NCc1cc(O)n[nH]1,NCc1cc(O)[nH+][nH]1,222.6